# Bonds broken and formed (computed, isolated molecules, 298.15 K, bond dissociation enthalpies in kcal/mol, ±0.6 kcal/mol)

CC(=O)NN1CCOC(C(=O)O)C1 + hydrogen fluoride, F → O=C(O)C1CN(F)CCO1 + acetamide, CC(N)=O; broken N-N in CC(=O)NN1CCOC(C(=O)O)C1 72.0, F-H in hydrogen fluoride, F 136.3; formed N-F in O=C(O)C1CN(F)CCO1 70.9, N-H in acetamide, CC(N)=O 111.6; ΔH 208.3 - 182.5 = 25.8 kcal/mol